Computed enthalpies of isomers (gas phase, 298.15 K):

C10H21NO4S (±1.1 kJ/mol)

{"isomer": "CCOCN(C)[C@H]1C[C@@H]1O[C@H](C)S(C)(=O)=O", "delta_h_relative_to_the_lowest_isomer_listed_kj_per_mol": 0}
{"isomer": "CCOCN(C)[C@H]1C[C@@H]1O[C@@H](C)S(C)(=O)=O", "delta_h_relative_to_the_lowest_isomer_listed_kj_per_mol": 3}
{"isomer": "CCOCN(C)[C@H]1C[C@H]1O[C@@H](C)S(C)(=O)=O", "delta_h_relative_to_the_lowest_isomer_listed_kj_per_mol": 8}
{"isomer": "CCOCN(C)[C@H]1C[C@H]1O[C@H](C)S(C)(=O)=O", "delta_h_relative_to_the_lowest_isomer_listed_kj_per_mol": 12}

C11H9N3O2 (±3 kJ/mol)

{"isomer": "NC(=O)c1ccc2ccc(C(N)=O)nc2c1", "delta_h_relative_to_the_lowest_isomer_listed_kj_per_mol": 0}
{"isomer": "O=C(O)c1cnc2c3c(ccc2n1)CCN3", "delta_h_relative_to_the_lowest_isomer_listed_kj_per_mol": 97}
{"isomer": "N#Cc1ccc(/C=N/C(=O)CC(N)=O)cc1", "delta_h_relative_to_the_lowest_isomer_listed_kj_per_mol": 145}

C8H16NOPS (±2 kJ/mol)

{"isomer": "CP(C)[C@H]1CCCS[C@H]1/C=N/O", "delta_h_relative_to_the_lowest_isomer_listed_kj_per_mol": 0}
{"isomer": "C=C[C@H](N/C=C\\[S@@](C)=O)P(C)C", "delta_h_relative_to_the_lowest_isomer_listed_kj_per_mol": 42}

C10H16O2S (±1 kJ/mol)

{"isomer": "COC(=O)[C@H]1SC[C@H]2CCCC[C@@H]21", "delta_h_relative_to_the_lowest_isomer_listed_kj_per_mol": 0}
{"isomer": "COC(=O)[C@H]1SC[C@@H]2CCCC[C@H]21", "delta_h_relative_to_the_lowest_isomer_listed_kj_per_mol": 3}
{"isomer": "COC(=O)[C@H]1SC[C@@H]2CCCC[C@@H]21", "delta_h_relative_to_the_lowest_isomer_listed_kj_per_mol": 5}
{"isomer": "COC(=O)[C@H]1SC[C@H]2CCCC[C@H]21", "delta_h_relative_to_the_lowest_isomer_listed_kj_per_mol": 15}

C14H20N2O (±1.1 kJ/mol)

{"isomer": "C=C[C@H](OC/C=C/N(C)C)c1ccc(N)cc1", "delta_h_relative_to_the_lowest_isomer_listed_kj_per_mol": 0}
{"isomer": "C=C[C@H](OC/C=C\\N(C)C)c1ccc(N)cc1", "delta_h_relative_to_the_lowest_isomer_listed_kj_per_mol": 17}

C8H4ClN3 (±2 kJ/mol)

{"isomer": "N#Cc1ccc2nc(Cl)[nH]c2c1", "delta_h_relative_to_the_lowest_isomer_listed_kj_per_mol": 0}
{"isomer": "N#Cc1nc2ccc(Cl)cc2[nH]1", "delta_h_relative_to_the_lowest_isomer_listed_kj_per_mol": 15}

C14H15N (±3 kJ/mol)

{"isomer": "N#C[C@H]1CCC=C[C@H]1Cc1ccccc1", "delta_h_relative_to_the_lowest_isomer_listed_kj_per_mol": 0}
{"isomer": "C=C(C)[C@@H]1C=C[C@H](c2ccncc2)C=C1", "delta_h_relative_to_the_lowest_isomer_listed_kj_per_mol": 105}
{"isomer": "c1cc([C@@H]2C=C[C@H](C3CC3)C=C2)ccn1", "delta_h_relative_to_the_lowest_isomer_listed_kj_per_mol": 143}
{"isomer": "C#C[C@H]1C=CCC[C@@H]1c1ccc(N)cc1", "delta_h_relative_to_the_lowest_isomer_listed_kj_per_mol": 149}
{"isomer": "CC#C[C@H]1CCC=C[C@@H]1c1ccncc1", "delta_h_relative_to_the_lowest_isomer_listed_kj_per_mol": 154}
{"isomer": "CC#C[C@H]1C=CCC[C@@H]1c1ccncc1", "delta_h_relative_to_the_lowest_isomer_listed_kj_per_mol": 159}

C12H15BO3S (±1.1 kJ/mol)

{"isomer": "C=C[C@H](S/C=C/c1ccc(OC)cc1)B(O)O", "delta_h_relative_to_the_lowest_isomer_listed_kj_per_mol": 0}
{"isomer": "C=C[C@H](S/C=C\\c1ccc(OC)cc1)B(O)O", "delta_h_relative_to_the_lowest_isomer_listed_kj_per_mol": 1}